Heats of reaction (computed, isolated molecules, 298.15 K, machine-learned potential, ±0.6 kcal/mol)

reaction	heat of reaction (kcal/mol)	Gibbs energy of reaction (kcal/mol)
C=CC(O)CO + water, O ⇌ CC(O)C(O)CO	-14.7	-2.5
C=CC(O)CO + hydrogen bromide, Br ⇌ OCC(O)CCBr	-17.9	-7.2
C=CC(O)CO + methane, C ⇌ ethylene, C=C + CC(O)CO	4.2	3.3
C=CC(O)CO ⇌ C=CC(=C)O + water, O	1.8	-8.9
C=CC(O)CO ⇌ C=CC=CO + water, O	3.8	-7.2
C=CC(O)CO + methane, C ⇌ allyl alcohol, C=CCO + ethanol, CCO	8.0	5.7
C=CC(O)CO + chlorine, ClCl ⇌ C=CC(O)(Cl)CO + hydrogen chloride, Cl	-34.3	-33.0
C=CC(O)CO + hydrogen, [H][H] ⇌ CCC(O)CO	-30.8	-22.1
CN(C)CCCCCS + methane, C ⇌ CCCCN(C)C + CCS	3.1	0.6
CN(C)CCCCCS + methane, C ⇌ CCCN(C)C + CCCS	2.9	0.4
CN(C)CCCCCS + chlorine, ClCl ⇌ CN(C)C(Cl)CCCCS + hydrogen chloride, Cl	-36.7	-36.0
CN(C)CCCCCS + chlorine, ClCl ⇌ CN(C)CC(Cl)CCCS + hydrogen chloride, Cl	-31.3	-30.7
Cc1cc(Cl)n[nH]1 + chlorine, ClCl ⇌ ClCc1cc(Cl)n[nH]1 + hydrogen chloride, Cl	-25.4	-24.4
Cc1cc(Cl)n[nH]1 + nitric acid, O[N+](=O)[O-] ⇌ Cc1[nH]nc(Cl)c1[N+](=O)[O-] + water, O	-25.7	-23.7
Cc1cc(Cl)n[nH]1 + chlorine, ClCl ⇌ Cc1[nH]nc(Cl)c1Cl + hydrogen chloride, Cl	-25.8	-25.4
CS(=O)(=O)OCC1CO1 + water, O ⇌ CS(=O)(=O)OCC(O)CO	-24.6	-13.3
CS(=O)(=O)OCC1CO1 + methane, C ⇌ methyloxirane, CC1CO1 + methyl methanesulfonate, COS(C)(=O)=O	3.7	1.1
CS(=O)(=O)OCC1CO1 + water, O ⇌ CS(=O)(=O)O + hydroxymethyloxirane, OCC1CO1	2.3	1.1
CS(=O)(=O)OCC1CO1 + ammonia, N ⇌ aminomethyloxirane, NCC1CO1 + CS(=O)(=O)O	-0.1	-1.4
CS(=O)(=O)OCC1CO1 + chlorine, ClCl ⇌ CS(=O)(=O)OCC1(Cl)CO1 + hydrogen chloride, Cl	-30.2	-29.2
CS(=O)(=O)OCC1CO1 + chlorine, ClCl ⇌ O=S(=O)(CCl)OCC1CO1 + hydrogen chloride, Cl	-22.8	-21.7
OCc1ccc(S)cn1 + nitric acid, O[N+](=O)[O-] ⇌ O=[N+]([O-])c1nc(CO)ccc1S + water, O	-26.0	-24.1
OCc1ccc(S)cn1 + chlorine, ClCl ⇌ OCc1ccc(S)c(Cl)n1 + hydrogen chloride, Cl	-30.5	-29.7
OCc1ccc(S)cn1 + chlorine, ClCl ⇌ OC(Cl)c1ccc(S)cn1 + hydrogen chloride, Cl	-33.5	-32.6
OCc1ccc(S)cn1 + nitric acid, O[N+](=O)[O-] ⇌ O=[N+]([O-])c1cc(S)cnc1CO + water, O	-25.5	-23.7
OCc1ccc(S)cn1 + chlorine, ClCl ⇌ OCc1cc(Cl)c(S)cn1 + hydrogen chloride, Cl	-28.8	-28.5
OCc1ccc(S)cn1 ⇌ O=Cc1ccc(S)cn1 + hydrogen, [H][H]	16.8	8.5
NCNc1cccnc1 + nitric acid, O[N+](=O)[O-] ⇌ NCNc1ccc([N+](=O)[O-])nc1 + water, O	-30.5	-29.2
NCNc1cccnc1 + nitric acid, O[N+](=O)[O-] ⇌ NCNc1cnccc1[N+](=O)[O-] + water, O	-30.2	-28.5
NCNc1cccnc1 + chlorine, ClCl ⇌ NC(Cl)Nc1cccnc1 + hydrogen chloride, Cl	-34.1	-33.5
NCNc1cccnc1 + chlorine, ClCl ⇌ NCNc1ccc(Cl)nc1 + hydrogen chloride, Cl	-30.4	-29.8
NCNc1cccnc1 + chlorine, ClCl ⇌ NCNc1cccnc1Cl + hydrogen chloride, Cl	-32.8	-32.1
C#CCC(C)C + chlorine, ClCl ⇌ C#CC(Cl)C(C)C + hydrogen chloride, Cl	-27.0	-26.4
C#CCC(C)C + methane, C ⇌ C#CCCC + ethane, CC	4.7	3.7
C#CCC(C)C + chlorine, ClCl ⇌ C#CCC(C)CCl + hydrogen chloride, Cl	-29.0	-28.4
C#CCC(C)C + methane, C ⇌ acetylene, C#C + CCC(C)C	8.1	8.1
C#CCC(C)C + hydrogen, [H][H] ⇌ C=CCC(C)C	-39.5	-30.8
OB(O)c1cnsc1 + chlorine, ClCl ⇌ OB(O)c1csnc1Cl + hydrogen chloride, Cl	-27.4	-26.6
OB(O)c1cnsc1 + nitric acid, O[N+](=O)[O-] ⇌ O=[N+]([O-])c1sncc1B(O)O + water, O	-22.5	-20.5
OB(O)c1cnsc1 + nitric acid, O[N+](=O)[O-] ⇌ O=[N+]([O-])c1nscc1B(O)O + water, O	-23.3	-21.9
OB(O)c1cnsc1 + chlorine, ClCl ⇌ OB(O)c1cnsc1Cl + hydrogen chloride, Cl	-24.4	-23.7
C=CCCC + methane, C ⇌ ethylene, C=C + butane, CCCC	5.0	4.7
C=CCCC + hydrogen, [H][H] ⇌ pentane, CCCCC	-30.1	-21.0
C=CCCC + bromine, BrBr ⇌ CCCC(Br)CBr	-30.2	-19.1
C=CCCC + water, O ⇌ CCCCCO	-8.0	2.9
C=CCCC + chlorine, ClCl ⇌ C=CC(Cl)CC + hydrogen chloride, Cl	-31.0	-30.3
C=CCCC + water, O ⇌ CCCC(C)O	-12.3	-1.1
C=CCCC + hydrogen chloride, Cl ⇌ CCCC(C)Cl	-18.1	-7.4
C=CCCC + hydrogen bromide, Br ⇌ CCCCCBr	-17.0	-6.5
O=CC1CCCOC1 + chlorine, ClCl ⇌ O=CC1COCC(Cl)C1 + hydrogen chloride, Cl	-30.4	-30.1
O=CC1CCCOC1 + methylamine, CN ⇌ CN=CC1CCCOC1 + water, O	-5.2	-4.0
O=CC1CCCOC1 + hydrogen, [H][H] ⇌ OCC1CCCOC1	-16.9	-7.5
O=CC1CCCOC1 + methane, C ⇌ formaldehyde, C=O + CC1CCCOC1	9.6	8.4
O=CC1CCCOC1 + chlorine, ClCl ⇌ O=CC1CCC(Cl)OC1 + hydrogen chloride, Cl	-33.4	-33.0
O=CC1CCCOC1 + water, O ⇌ OC(O)C1CCCOC1	-7.3	4.1
O=CC1CCCOC1 + hydrogen peroxide, OO ⇌ O=C(O)C1CCCOC1 + water, O	-88.3	-87.1
O=CC1CCCOC1 + hydrogen cyanide, C#N ⇌ N#CC(O)C1CCCOC1	-13.5	-2.7
C=CC=CC(=O)CCl + hydrogen chloride, Cl ⇌ C=CCC(Cl)C(=O)CCl	-6.6	4.2
C=CC=CC(=O)CCl + bromine, BrBr ⇌ C=CC(Br)C(Br)C(=O)CCl	-19.7	-8.0
C=CC=CC(=O)CCl + water, O ⇌ C=CC=CC(=O)CO + hydrogen chloride, Cl	1.1	2.2
C=CC=CC(=O)CCl + ethylene, C=C ⇌ O=C(CCl)C1C=CCCC1	-37.3	-23.0
C=CC=CC(=O)CCl + hydrogen, [H][H] ⇌ CCC=CC(=O)CCl	-26.5	-17.9
C=CC=CC(=O)CCl + methane, C ⇌ C=CC=CC + O=CCCl	10.5	8.2
C=CC=CC(=O)CCl + water, O ⇌ C=CC=CC(O)(O)CCl	-5.7	6.5
C=CC=CC(=O)CCl + hydroxylamine, NO ⇌ C=CC=CC(CCl)=NO + water, O	-13.0	-10.9
CP(C)CC(=O)C=[N+]=[N-] + water, O ⇌ CP(C)CC(=O)CO + nitrogen, N#N	-50.6	-49.6
CP(C)CC(=O)C=[N+]=[N-] + chlorine, ClCl ⇌ CP(C)C(Cl)C(=O)C=[N+]=[N-] + hydrogen chloride, Cl	-26.8	-26.5
CP(C)CC(=O)C=[N+]=[N-] + chlorine, ClCl ⇌ CP(CCl)CC(=O)C=[N+]=[N-] + hydrogen chloride, Cl	-25.6	-24.7
CP(C)CC(=O)C=[N+]=[N-] + methane, C ⇌ CC(=O)C=[N+]=[N-] + CP(C)C	3.8	1.8
CP(C)CC(=O)C=[N+]=[N-] + water, O ⇌ CP(C)CC(O)(O)C=[N+]=[N-]	4.0	15.4
CP(C)CC(=O)C=[N+]=[N-] + methylamine, CN ⇌ CN=C(C=[N+]=[N-])CP(C)C + water, O	3.2	4.7
CP(C)CC(=O)C=[N+]=[N-] + methanol, CO ⇌ COC(O)(C=[N+]=[N-])CP(C)C	-0.3	12.3
CP(C)CC(=O)C=[N+]=[N-] + hydroxylamine, NO ⇌ CP(C)CC(C=[N+]=[N-])=NO + water, O	-5.6	-4.2